## Isomers, computed (gas phase, 298.15 K)

### C7H10FNO4 (±0.6 kcal/mol)

| isomer | relative enthalpy (kcal/mol) |
| --- | --- |
| CC(=O)O[C@H](CC=O)C(=O)NCF | 0.0 |
| NC(=O)[C@H]1[C@H](F)C[C@@H]1C(=O)OCO | 4.5 |

### C17H19N5O (±1 kcal/mol)

| isomer | relative enthalpy (kcal/mol) |
| --- | --- |
| C[C@H](CNO)c1cccnc1C#C[C@@H]1CCCc2ncnnc21 | 53.0 |
| CC(C)c1nccnc1/C=N/c1cc(C(=O)C2CCC2)cnn1 | 17.7 |
| CC(C)c1ccc(/N=N/c2ccn(CCO)n2)c2cnccc12 | 0.0 |

### C15H29FN3O2PS (±0.3 kcal/mol)

| isomer | relative enthalpy (kcal/mol) |
| --- | --- |
| CP(C)[C@]1(N)C[C@H]2CNC[C@]2(NS(=O)(=O)[C@]2(C)CCC[C@H]2F)C1 | 9.3 |
| CP(C)[C@]1(N)C[C@H]2CNC[C@@]2(NS(=O)(=O)[C@@]2(C)CCC[C@@H]2F)C1 | 0.0 |
| CP(C)[C@]1(N)C[C@H]2CNC[C@@]2(NS(=O)(=O)[C@@]2(C)CCC[C@H]2F)C1 | 0.5 |
| CP(C)[C@]1(N)C[C@H]2CNC[C@@]2(NS(=O)(=O)[C@]2(C)CCC[C@H]2F)C1 | 0.5 |

### C10H10F3N (±0.2 kcal/mol)

| isomer | relative enthalpy (kcal/mol) |
| --- | --- |
| FC(F)(F)C/N=C/Cc1ccccc1 | 0.0 |
| FC(F)(F)C/N=C\Cc1ccccc1 | 3.7 |

### C12H22ClN3O2S (±0.3 kcal/mol)

| isomer | relative enthalpy (kcal/mol) |
| --- | --- |
| CO[C@H]1CC[C@H]2[C@H](CN1)SC[C@H](CN)[C@]2(Cl)C(N)=O | 0.6 |
| CO[C@H]1CC[C@H]2[C@H](CN1)SC[C@@H](CN)[C@@]2(Cl)C(N)=O | 0.0 |
| CO[C@H]1CC[C@@H]2[C@H](CN1)SC[C@@H](CN)[C@]2(Cl)C(N)=O | 2.4 |
| CO[C@H]1CC[C@@H]2[C@H](CN1)SC[C@H](CN)[C@@]2(Cl)C(N)=O | 3.6 |

### C10H14F2 (±0.2 kcal/mol)

| isomer | relative enthalpy (kcal/mol) |
| --- | --- |
| CC(C)/C=C/C=C/C=C/C(F)F | 0.0 |
| CC(C)/C=C/C=C\C=C/C(F)F | 3.3 |
| CC(C)/C=C/C=C\C=C\C(F)F | 1.5 |
| CC(C)/C=C/C=C/C=C\C(F)F | 1.6 |

### C4H8N2O (±0.3 kcal/mol)

| isomer | relative enthalpy (kcal/mol) |
| --- | --- |
| OCC1=NNCC1 | 17.5 |
| C=CCN(C)N=O | 54.3 |
| COCNCC#N | 14.7 |
| COCCN=C=N | 20.3 |
| N#CCNCCO | 7.3 |
| CN(C)CN=C=O | 0.0 |
| N#CCOCCN | 12.6 |
| N=C=NCCCO | 10.2 |

### C6H10O4S (±0.5 kcal/mol)

| isomer | relative enthalpy (kcal/mol) |
| --- | --- |
| CC(=O)OCC(=O)C[S@](C)=O | 33.6 |
| CSCOC(=O)COC(C)=O | 14.0 |
| C[S@](=O)CC(=O)CCC(=O)O | 22.7 |
| COCCC(=O)OC(=O)CS | 26.9 |
| CSCC(=O)OC(=O)CCO | 16.5 |
| CSCC(=O)OCOC(C)=O | 11.0 |
| CS(=O)(=O)CC(=O)C[C@H]1CO1 | 58.7 |
| C[C@H](CC(=O)O)OC(=O)CS | 0.0 |
| O=C(CS)OC(=O)CCCO | 16.9 |
| C[C@H](CS)OC(=O)CC(=O)O | 0.8 |
| COC(=O)COC(=O)CSC | 17.2 |
| C=CCC(=O)OCS(C)(=O)=O | 41.3 |